## Geometry, calculated (isolated molecules, Å, at the energy minimum)

31
C14H14O2S
S -2.466 -1.703 -1.077
C -1.210 -2.600 0.956
H -0.599 -3.222 1.591
C -3.264 0.512 0.431
H 4.327 -0.914 -1.774
C 2.654 0.416 0.354
H -0.349 1.203 -1.922
H 3.894 -1.866 -0.359
H 1.254 -0.551 -2.560
H 3.491 0.193 1.004
C 0.667 1.712 -0.103
O -1.612 1.736 2.123
C -1.840 -1.399 1.380
C 1.404 0.001 -1.642
H -1.127 -3.732 -0.929
H -0.712 3.308 -0.530
C 3.489 -1.356 -1.232
C 1.751 1.407 0.717
C -1.506 1.990 0.951
H 1.883 1.943 1.648
C -1.464 -2.886 -0.356
H -3.614 0.724 1.438
C -0.357 2.738 0.326
C 0.501 0.994 -1.286
H -1.755 -0.975 2.369
C -2.564 -0.801 0.384
C 2.496 -0.302 -0.830
O -2.367 1.562 0.006
H -4.094 0.558 -0.268
H 0.059 3.410 1.072
H 3.030 -2.099 -1.881
SMILES: Cc1ccc(CC(=O)OCc2cccs2)cc1

27
C11H13ClO2
C 0.264 1.082 1.788
H 1.256 1.394 2.087
O 0.274 0.109 -2.519
H -3.265 -0.041 0.733
H -1.731 0.938 -0.935
H -2.274 -1.011 4.152
O 1.765 0.828 -0.991
C 2.386 -1.022 -2.291
H 1.011 -2.444 -3.160
C -2.275 0.276 1.035
C -1.879 0.111 2.361
C 0.809 1.820 -0.544
H 0.279 2.211 -1.408
Cl 3.168 -3.158 -3.753
H 1.427 2.597 -0.103
H 1.767 -1.365 -4.334
H 3.318 -0.520 -2.547
H -0.267 0.397 3.748
C -0.139 1.244 0.463
H -3.388 0.323 3.873
C 1.926 -1.921 -3.416
C -1.417 0.834 0.094
C -0.595 0.520 2.724
C -2.818 -0.467 3.381
C 1.344 0.017 -1.970
H 2.582 -1.602 -1.388
H -3.529 -1.148 2.918
SMILES: Cc1ccc(COC(=O)CCCl)cc1

15
C5H5NO4
O 0.663 -0.102 -0.247
C -0.548 -0.422 -0.727
O -0.563 1.455 1.612
H 1.918 -0.329 1.313
H -1.005 1.173 -2.032
C 0.437 -0.007 -2.976
O -1.384 -1.028 -0.119
H -0.262 0.831 3.808
N 1.358 -0.116 -3.664
H -1.586 -0.404 -2.575
O 0.240 0.190 3.289
C -0.745 0.117 -2.127
C 0.084 0.524 1.999
H 0.538 -1.451 1.328
C 0.855 -0.432 1.117
SMILES: N#CCC(=O)OCC(=O)O

19
C7H9NO2
C -0.784 -2.812 0.161
H 0.769 1.559 -2.187
O -1.890 -0.716 -0.170
N 1.669 -3.607 -0.269
H 1.296 3.424 -0.579
C 0.489 2.753 -0.336
H 0.505 0.840 2.079
H -0.975 1.017 1.104
H 1.889 1.068 -0.017
C 0.590 -3.248 -0.068
H -1.143 -3.250 1.093
O 0.074 -0.766 0.944
C 0.842 1.334 0.017
H -0.861 1.346 -1.397
H -1.426 -3.158 -0.644
C -0.937 -1.303 0.269
C 0.058 0.674 1.102
H -0.337 3.207 0.192
C 0.172 1.639 -1.293
SMILES: N#CCC(=O)OCC1CC1

14
C5H5NO3
C 2.304 1.387 -0.365
C -2.037 -0.729 0.967
C 1.995 -0.026 -0.169
C -1.654 0.236 -0.129
H 2.185 -0.291 0.872
N 2.565 2.499 -0.534
C 0.553 -0.384 -0.463
O 0.212 -1.415 -0.969
H -3.104 -1.011 0.977
H -1.899 -0.207 -1.095
O -0.282 0.582 -0.055
H -2.212 1.163 -0.009
O -1.258 -1.161 1.773
H 2.631 -0.641 -0.799
SMILES: N#CCC(=O)OCC=O